**Geometry (calculated, gas phase, Å, at the energy minimum)**

23
C8H12O3
H 1.677 -1.009 1.008
H 1.431 1.424 -0.368
H 0.013 0.167 -4.337
H -1.893 1.017 2.059
C -0.660 1.277 0.270
H -0.286 -2.388 1.700
H -0.380 1.895 2.332
H -0.713 2.320 -0.031
H 0.163 -0.344 3.121
C -0.083 -0.210 2.063
C -0.844 1.078 1.778
C 0.172 -0.503 -3.501
H 1.035 -1.139 -3.677
C 0.583 -0.312 -1.211
C 0.729 0.651 -0.062
O -2.012 -1.440 1.308
H -1.446 0.741 -0.261
O 0.401 0.343 -2.368
H -0.702 -1.127 -3.335
C -0.856 -1.443 1.654
H 1.896 0.575 1.758
O 0.584 -1.515 -1.124
C 1.191 -0.058 1.222
SMILES: COC(=O)[C@H]1CC[C@@H](C=O)C1

21
C7H11ClO2
H 1.818 -3.184 1.426
H -0.235 2.023 0.968
C -0.290 1.838 -1.186
H 1.232 1.323 0.300
H 2.966 -1.878 1.093
C 0.566 -1.108 0.391
C -1.450 -0.212 -0.838
H 0.373 1.436 -1.954
H -0.946 -0.802 -1.606
O 1.058 -1.262 1.631
C -0.505 -0.050 0.362
H 2.437 -2.186 2.771
H -1.043 -0.092 1.306
C -1.652 1.193 -1.378
H -2.385 -0.703 -0.582
O 0.985 -1.714 -0.564
C 2.142 -2.191 1.729
H -2.023 1.225 -2.397
H -0.314 2.921 -1.280
C 0.148 1.357 0.199
Cl -2.884 2.065 -0.391
SMILES: COC(=O)[C@H]1CC[C@H](Cl)C1

21
C7H11ClO2
H 1.204 0.463 1.329
H 0.325 1.436 -1.120
H -0.984 0.986 2.772
H -2.013 1.204 -1.312
C -2.079 0.972 0.862
C -1.600 0.565 -0.536
C 0.299 0.957 0.990
C 2.600 -1.784 -1.246
H -1.895 -0.457 -0.762
C 0.591 -0.623 -1.005
H -2.178 2.058 0.935
C -0.938 0.559 1.776
H 3.635 -1.652 -0.955
O 1.909 -0.635 -0.743
H 2.189 -2.690 -0.810
H -3.030 0.525 1.141
C -0.059 0.640 -0.480
H 0.435 2.033 1.109
H 2.507 -1.836 -2.327
Cl -0.956 -1.228 2.007
O 0.037 -1.493 -1.625
SMILES: COC(=O)[C@H]1CC[C@@H](Cl)C1